A relaxed molecule: calculated positions (Å); atoms in the order of the SMILES, hydrogens last

CS[C@H](C)OS(C)(=O)=O

Positions:
C1 2.196 -1.170 -1.074
S2 0.692 -2.136 -0.848
C3 -0.126 -1.104 0.360
C4 -1.365 -1.779 0.896
O5 -0.519 0.153 -0.284
S6 -0.185 1.461 0.544
C7 -0.924 2.614 -0.549
O8 -0.895 1.433 1.780
O9 1.228 1.654 0.566
H10 2.809 -1.712 -1.788
H11 2.733 -1.072 -0.133
H12 1.960 -0.185 -1.465
H13 0.578 -0.865 1.157
H14 -1.872 -1.104 1.582
H15 -1.091 -2.690 1.422
H16 -2.039 -2.030 0.078
H17 -0.770 3.593 -0.102
H18 -1.983 2.390 -0.630
H19 -0.428 2.549 -1.512

Bonds of each atom but hydrogen, with their lengths:
C1: S2 1.802, H10 1.086, H11 1.088, H12 1.086
S2: C1 1.802, C3 1.787
C3: S2 1.787, C4 1.509, O5 1.466, H13 1.090
C4: C3 1.509, H14 1.088, H15 1.087, H16 1.089
O5: C3 1.466, S6 1.584
S6: O5 1.584, C7 1.752, O8 1.426, O9 1.426
C7: S6 1.752, H17 1.087, H18 1.085, H19 1.085
O8: S6 1.426
O9: S6 1.426

Angles: C1–S2–C3 99°, S2–C3–C4 111°, S2–C3–O5 109°, C4–C3–O5 109°, C3–O5–S6 115°, O5–S6–C7 97°, O5–S6–O8 109°, O5–S6–O9 109°, C7–S6–O8 110°, C7–S6–O9 110°, O8–S6–O9 119°